Interaction energies (calculated, isolated molecules, molecules kept rigid in the shapes that they have in contact, zero with the same shapes far apart, ±0.4 kJ/mol)

ClC(Cl)Br and c1ccncc1, H···N

{"distance_angstrom": 1.70, "energy_kj_per_mol": -11.5}
{"distance_angstrom": 1.90, "energy_kj_per_mol": -23.6}
{"distance_angstrom": 2.10, "energy_kj_per_mol": -26.3}
{"distance_angstrom": 2.30, "energy_kj_per_mol": -24.8}
{"distance_angstrom": 2.50, "energy_kj_per_mol": -21.7}
{"distance_angstrom": 2.80, "energy_kj_per_mol": -16.8}
{"distance_angstrom": 3.10, "energy_kj_per_mol": -12.5}
{"distance_angstrom": 3.60, "energy_kj_per_mol": -7.8}
{"distance_angstrom": 4.10, "energy_kj_per_mol": -4.9}
{"distance_angstrom": 5.10, "energy_kj_per_mol": -2.3}
{"distance_angstrom": 6.10, "energy_kj_per_mol": -1.2}
{"distance_angstrom": 8.10, "energy_kj_per_mol": -0.5}

C=COCCCl and Cl, O···Cl

{"distance_angstrom": 2.80, "energy_kj_per_mol": -7.6}
{"distance_angstrom": 3.00, "energy_kj_per_mol": -19.3}
{"distance_angstrom": 3.20, "energy_kj_per_mol": -21.8}
{"distance_angstrom": 3.40, "energy_kj_per_mol": -20.5}
{"distance_angstrom": 3.60, "energy_kj_per_mol": -17.7}
{"distance_angstrom": 3.90, "energy_kj_per_mol": -13.5}
{"distance_angstrom": 4.20, "energy_kj_per_mol": -10.0}
{"distance_angstrom": 4.70, "energy_kj_per_mol": -6.1}
{"distance_angstrom": 5.20, "energy_kj_per_mol": -3.9}
{"distance_angstrom": 6.20, "energy_kj_per_mol": -1.8}
{"distance_angstrom": 7.20, "energy_kj_per_mol": -1.0}
{"distance_angstrom": 9.20, "energy_kj_per_mol": -0.4}

COC[SiH3] and COC=O, O···C

{"distance_angstrom": 2.46, "energy_kj_per_mol": -8.6}
{"distance_angstrom": 2.66, "energy_kj_per_mol": -17.5}
{"distance_angstrom": 2.86, "energy_kj_per_mol": -19.5}
{"distance_angstrom": 3.06, "energy_kj_per_mol": -18.4}
{"distance_angstrom": 3.26, "energy_kj_per_mol": -16.1}
{"distance_angstrom": 3.56, "energy_kj_per_mol": -12.3}
{"distance_angstrom": 3.86, "energy_kj_per_mol": -9.2}
{"distance_angstrom": 4.36, "energy_kj_per_mol": -5.6}
{"distance_angstrom": 4.86, "energy_kj_per_mol": -3.4}
{"distance_angstrom": 5.86, "energy_kj_per_mol": -1.5}
{"distance_angstrom": 6.86, "energy_kj_per_mol": -0.8}
{"distance_angstrom": 8.86, "energy_kj_per_mol": -0.3}

C1CCCC1 and [H][H], C···H

{"distance_angstrom": 2.82, "energy_kj_per_mol": -0.8}
{"distance_angstrom": 3.02, "energy_kj_per_mol": -2.1}
{"distance_angstrom": 3.22, "energy_kj_per_mol": -2.3}
{"distance_angstrom": 3.42, "energy_kj_per_mol": -2.2}
{"distance_angstrom": 3.62, "energy_kj_per_mol": -1.9}
{"distance_angstrom": 3.92, "energy_kj_per_mol": -1.4}
{"distance_angstrom": 4.22, "energy_kj_per_mol": -1.0}
{"distance_angstrom": 4.72, "energy_kj_per_mol": -0.6}
{"distance_angstrom": 5.22, "energy_kj_per_mol": -0.3}
{"distance_angstrom": 6.22, "energy_kj_per_mol": -0.1}
{"distance_angstrom": 7.22, "energy_kj_per_mol": -0.1}
{"distance_angstrom": 9.22, "energy_kj_per_mol": 0.0}

c1cnc[nH]1 and CF, N···F

{"distance_angstrom": 2.53, "energy_kj_per_mol": -4.8}
{"distance_angstrom": 2.73, "energy_kj_per_mol": -16.4}
{"distance_angstrom": 2.93, "energy_kj_per_mol": -18.9}
{"distance_angstrom": 3.13, "energy_kj_per_mol": -17.6}
{"distance_angstrom": 3.33, "energy_kj_per_mol": -15.2}
{"distance_angstrom": 3.63, "energy_kj_per_mol": -11.6}
{"distance_angstrom": 3.93, "energy_kj_per_mol": -8.6}
{"distance_angstrom": 4.43, "energy_kj_per_mol": -5.4}
{"distance_angstrom": 4.93, "energy_kj_per_mol": -3.5}
{"distance_angstrom": 5.93, "energy_kj_per_mol": -1.7}
{"distance_angstrom": 6.93, "energy_kj_per_mol": -1.0}
{"distance_angstrom": 8.93, "energy_kj_per_mol": -0.4}

C[C@@H](N)O and C1CCOC1, H···O

{"distance_angstrom": 1.47, "energy_kj_per_mol": -10.9}
{"distance_angstrom": 1.67, "energy_kj_per_mol": -29.2}
{"distance_angstrom": 1.87, "energy_kj_per_mol": -33.1}
{"distance_angstrom": 2.07, "energy_kj_per_mol": -31.1}
{"distance_angstrom": 2.27, "energy_kj_per_mol": -27.0}
{"distance_angstrom": 2.57, "energy_kj_per_mol": -20.6}
{"distance_angstrom": 2.87, "energy_kj_per_mol": -15.3}
{"distance_angstrom": 3.37, "energy_kj_per_mol": -9.3}
{"distance_angstrom": 3.87, "energy_kj_per_mol": -5.9}
{"distance_angstrom": 4.87, "energy_kj_per_mol": -2.6}
{"distance_angstrom": 5.87, "energy_kj_per_mol": -1.3}
{"distance_angstrom": 7.87, "energy_kj_per_mol": -0.5}